Geometry, calculated (gas phase, Å, at the energy minimum):

C[C@@H](C/C=N/O)N(N)[C@]12CC[C@@H](Br)C[C@@H]1CCC[C@H]2Cl, C14H25BrClN3O

45
C14H25BrClN3O
H 1.9842 0.8340 -1.2602
Cl 0.7572 -2.5595 -1.9114
H -3.0439 2.4394 -0.0226
C 3.1110 -0.8690 -0.5953
C -0.4047 -1.9919 2.8459
H 1.6822 -1.6182 3.2045
C -1.7392 2.3712 -2.4959
C 2.7145 -0.7837 0.8742
N 0.7759 1.4806 0.9478
H 2.3333 -0.3130 -2.5414
H -1.8177 -0.6146 2.1047
H -2.6749 2.8953 -2.3148
C 1.3023 -1.3227 1.1069
H -0.7561 -2.7160 0.1708
H 1.1146 2.0769 0.1975
C 2.0558 -0.2315 -1.4904
H 1.3495 -2.3874 0.8538
H -2.2516 1.7274 -5.3412
C 0.8827 -1.2355 2.5691
H 4.0716 -0.3789 -0.7579
C -1.2729 1.2166 -0.3180
O -2.5566 2.1325 -4.5267
H 0.1678 1.7809 -1.8636
C -1.0330 -1.6926 0.4149
C -1.5046 -1.6325 1.8627
C 0.6814 -0.8586 -1.2951
Br -0.0601 -3.9332 2.7752
H -1.7928 0.4099 -0.8317
C -2.2762 1.9426 0.5710
H 3.4012 -1.3878 1.4722
H 0.3796 2.0820 1.6588
H -1.8567 -1.4360 -0.2527
H -0.5010 3.1426 -0.9597
H -0.7346 -1.8459 3.8704
H -2.7652 1.2469 1.2492
C -0.7391 2.1742 -1.4073
H -1.7742 2.7079 1.1652
N -1.4945 1.8831 -3.6469
H -0.0533 -0.3943 -1.9497
N -0.2314 0.5955 0.5090
H 2.7878 0.2421 1.2263
C 0.1918 -0.7856 0.1720
H 3.2324 -1.9139 -0.8861
H 0.7192 -0.1898 2.8406
H -2.3616 -2.2896 2.0063

Rotational constants (GHz): 0.399, 0.146, 0.137

C[C@@H](C/C=N/O)N(N)[C@]12CC[C@@H](Br)C[C@H]1CCC[C@@H]2Cl, C14H25BrClN3O

45
C14H25BrClN3O
O 4.3525 -2.1542 3.3016
C -1.5580 1.0349 -0.9332
H -2.3698 0.8017 2.9393
H -3.4352 -0.0038 -0.5864
C -3.0144 0.9908 -0.4501
C -3.1632 1.3968 1.0088
C 3.5599 -0.6412 1.9074
H -2.1601 1.0860 -3.0095
H -0.4331 0.8977 -2.7644
N 3.2619 -1.3521 2.9219
H 2.9629 1.2197 1.0668
H -4.2072 1.3185 1.3131
N 1.2258 1.7581 -0.8056
Cl -0.2401 2.2233 1.9183
C -2.2996 0.5086 1.8921
H 0.9144 2.4277 -0.1143
C 2.5194 0.2570 1.3257
H 2.5058 -0.9709 -1.9199
C -0.8383 0.5679 1.4688
H 1.7657 0.4315 2.0881
H -1.1108 -1.1278 -3.6529
C -0.6757 -1.7285 -1.6307
H 1.4772 -1.3155 0.3222
C 2.9484 -0.5474 -1.0197
H 0.8746 2.0342 -1.7115
N 0.7866 0.4461 -0.5090
H 3.3998 0.4090 -1.2782
Br -3.3184 -1.5944 -2.7396
H 3.7295 -1.2237 -0.6742
C -0.5960 0.2364 -0.0246
C -1.4126 0.5842 -2.3940
H -3.5997 1.6545 -1.0900
C -0.9384 -1.2617 -0.2066
H 4.5532 -0.7138 1.4708
H -2.8663 2.4384 1.1445
H -0.3829 -1.8762 0.5022
C 1.8855 -0.3416 0.0539
H -0.9152 -2.7856 -1.7347
H 0.3806 -1.6003 -1.8685
H 4.0166 -2.6044 4.0791
H -2.6385 -0.5275 1.8259
H -1.9916 -1.4162 0.0228
H -0.2366 -0.1016 2.0811
H -1.2552 2.0841 -0.8895
C -1.4632 -0.9190 -2.6474

Rotational constants (GHz): 0.385, 0.148, 0.128

C[C@@H](C/C=N/O)N(N)[C@]12CC[C@H](Br)C[C@H]1CCC[C@H]2Cl, C14H25BrClN3O

45
C14H25BrClN3O
H -1.3367 -1.3821 -0.2813
H 3.5060 0.1883 -2.0887
C -2.0793 -0.4070 -2.0424
C 3.5288 1.3192 -0.2383
H 0.2902 -2.0446 2.6871
H 1.2532 1.0435 -1.8436
N -3.8182 -1.8998 -2.7424
H -2.8098 -0.2482 1.3329
C -2.5903 -1.7475 -2.4415
H 4.6129 1.2805 -0.1285
H 3.3621 -0.7899 -0.6423
H 1.1006 2.2768 0.4515
H -2.8493 0.3359 -2.2535
N -0.8213 1.8398 -0.7775
H -3.3499 0.8729 0.0799
H -5.0195 -3.2253 -3.2687
H 3.1588 2.1033 1.7405
H 1.0531 2.1539 2.9349
C 2.8414 1.2665 1.1151
N -0.6878 0.5769 -0.1532
Cl 1.1101 -1.2542 -2.2794
H -1.9127 -2.5997 -2.4504
C 1.5443 0.1744 -1.2547
H 3.2885 2.2640 -0.7335
H -3.7757 -0.8296 -0.0361
H -0.9247 -0.9398 2.0623
H 0.4524 -1.9413 0.2193
H -1.2004 -0.1872 -2.6478
C 0.6117 1.3713 2.3160
H 1.7336 -0.1816 3.3204
H -1.5535 2.3585 -0.3108
O -4.0840 -3.2434 -3.0570
C 0.1475 -1.0901 2.1805
H -1.0883 1.7423 -1.7516
C 0.8364 -1.1174 0.8168
H 1.8974 -1.3322 0.9575
C 0.7095 0.0352 3.0242
C -2.9874 -0.1398 0.2650
C 3.0571 0.1553 -1.0961
C -1.7154 -0.3948 -0.5383
Br -0.2504 0.1225 4.7292
H 3.1487 0.3561 1.6361
C 1.3229 1.3365 0.9578
C 0.7286 0.2096 0.0576
H -0.4412 1.6122 2.1729

Rotational constants (GHz): 0.307, 0.160, 0.120

C[C@@H](C/C=N\O)N(N)[C@@]12CC[C@@H](Br)C[C@H]1CCC[C@H]2Cl, C14H25BrClN3O

45
C14H25BrClN3O
C -0.9942 -1.2305 1.3542
C -0.7023 -0.3782 -1.5381
H 1.9349 1.9893 1.1611
H 0.4469 -2.5064 0.3837
H 0.8860 1.6222 -1.3368
N 1.2144 0.8649 -0.7453
N -0.7033 -1.7480 -4.7296
H -1.8103 -1.5103 0.6897
C 1.2918 1.8425 2.0225
C 0.1930 2.9009 2.0482
C -0.8486 -1.9752 -3.4822
C -0.8814 2.6432 0.9928
C -1.4348 1.2453 1.1960
N 0.1608 -0.0118 -0.4058
H -1.7555 1.1511 2.2344
C -1.0754 0.7875 -2.4569
O 0.4114 -0.9288 -4.9850
C -0.3935 0.1300 0.9485
H 1.9089 1.9402 2.9191
H -1.6216 -0.7859 -1.1255
H 0.8701 -2.0042 3.3467
H -1.6901 3.3669 1.0915
H 1.8964 0.3434 -1.2822
C 1.8083 -0.6476 1.9687
H -1.4194 1.6490 -1.8892
H -0.4142 -3.2807 1.7087
H 0.3990 -0.8754 -5.9427
H -1.8857 0.4861 -3.1192
C 0.7196 0.4232 2.0032
H 0.2020 -2.3252 -1.6890
Cl -2.9744 1.0313 0.2800
H -0.4750 2.7449 -0.0136
Br 2.5620 -3.3918 2.2271
H -0.2386 1.0769 -3.0926
C -0.0043 -1.4848 -2.3515
H -1.4424 -1.1155 2.3451
C 1.1954 -1.9911 2.3071
H 2.5864 -0.4024 2.6931
H -1.7106 -2.5961 -3.2654
H 0.6211 3.8941 1.9099
C 0.0477 -2.3483 1.3840
H 0.1958 0.3043 2.9618
H -0.2907 2.9007 3.0297
H 0.9427 -1.1148 -2.7401
H 2.2714 -0.6850 0.9838

Rotational constants (GHz): 0.266, 0.180, 0.128